Tautomeric equilibria (calculated, gas phase, 298.15 K, ±0.3 kcal/mol)

tautomer A: tautomer B | ΔH (A to B) (kcal/mol) | ΔG (A to B) (kcal/mol)
[O-][N+](O)=C(O)S: O=[N+]([O-])C(O)S | -9.9 | -9.5